# Geometry and vibrations (calculated, isolated molecules, Å, at the energy minimum)

## Fc1cccc(NCc2ccncc2)c1, C12H11FN2

26
Fc1cccc(NCc2ccncc2)c1 C12H11FN2
F -2.2774 1.5447 2.3223
C -0.9463 1.3703 2.2620
C -0.1403 2.0991 3.1113
C 1.2350 1.8924 3.0177
C 1.7637 0.9931 2.1080
C 0.9203 0.2634 1.2584
N 1.4749 -0.6124 0.3325
C 0.6591 -1.6289 -0.2901
C -0.1404 -1.1306 -1.4724
C -1.2275 -1.8630 -1.9401
C -1.9224 -1.4062 -3.0518
N -1.6147 -0.2861 -3.7116
C -0.5768 0.4132 -3.2477
C 0.1842 0.0394 -2.1454
C -0.4599 0.4593 1.3393
H -0.5741 2.7964 3.8104
H 1.9004 2.4433 3.6668
H 2.8343 0.8497 2.0442
H 2.4048 -0.9096 0.5684
H 1.3274 -2.4160 -0.6406
H -0.0267 -2.0904 0.4302
H -1.5371 -2.7753 -1.4465
H -2.7703 -1.9623 -3.4303
H -0.3409 1.3228 -3.7848
H 1.0081 0.6520 -1.8086
H -1.1574 -0.0585 0.6986

Frequencies (harmonic, cm-1): 27, 38, 45, 159, 164, 229, 241, 269, 321, 384, 410, 443, 470, 481, 508, 525, 560, 620, 664, 680, 695, 731, 748, 778, 808, 825, 853, 872, 893, 955, 978, 983, 1007, 1008, 1013, 1041, 1085, 1087, 1102, 1125, 1173, 1207, 1225, 1242, 1262, 1273, 1311, 1324, 1343, 1363, 1395, 1446, 1469, 1488, 1517, 1530, 1551, 1614, 1645, 1650, 1668, 2995, 3080, 3168, 3174, 3177, 3186, 3200, 3207, 3218, 3228, 3633
Zero-point energy: 543 kJ/mol
Entropy at 298.15 K (vibrations below 60 cm^-1 counted as 60): 458.0 J/(mol K)
Rotational constants (GHz): 1.135, 0.346, 0.305

## C=C[C@H]1CCC[C@@H](S(C)(=O)=O)N1, C8H15NO2S

27
C=C[C@H]1CCC[C@@H](S(C)(=O)=O)N1 C8H15NO2S
C 2.5531 -2.8215 0.0829
C 1.4640 -2.2034 -0.3690
C 1.2301 -0.7314 -0.2508
C 1.0889 -0.0729 -1.6196
C 0.7587 1.4083 -1.4808
C -0.4920 1.5963 -0.6279
C -0.2947 0.8931 0.7042
S -1.7154 1.0318 1.7848
C -3.0452 0.2870 0.8941
O -1.9993 2.4270 1.9586
O -1.4390 0.2046 2.9272
N -0.0055 -0.5141 0.5132
H 2.6858 -3.8869 -0.0339
H 3.3418 -2.2729 0.5812
H 0.6755 -2.7659 -0.8574
H 2.0927 -0.2775 0.2617
H 2.0147 -0.2136 -2.1776
H 0.2903 -0.5819 -2.1656
H 0.6142 1.8623 -2.4610
H 1.5985 1.9257 -1.0092
H -1.3461 1.1521 -1.1434
H -0.7046 2.6498 -0.4541
H 0.4748 1.4250 1.2878
H -3.3308 0.9257 0.0645
H -2.7278 -0.6959 0.5580
H -3.8591 0.2076 1.6109
H 0.0761 -0.9587 1.4212

Frequencies (harmonic, cm-1): 54, 68, 104, 127, 157, 187, 235, 261, 271, 290, 320, 348, 391, 426, 454, 476, 529, 541, 561, 684, 718, 832, 845, 863, 886, 919, 947, 951, 971, 976, 993, 1010, 1019, 1073, 1111, 1139, 1151, 1169, 1184, 1194, 1240, 1292, 1300, 1312, 1322, 1330, 1346, 1363, 1373, 1376, 1385, 1403, 1457, 1465, 1470, 1480, 1490, 1495, 1502, 1696, 2944, 2947, 3030, 3036, 3049, 3066, 3090, 3097, 3116, 3144, 3157, 3171, 3183, 3239, 3504
Zero-point energy: 606 kJ/mol
Entropy at 298.15 K (vibrations below 60 cm^-1 counted as 60): 459.2 J/(mol K)
Rotational constants (GHz): 1.413, 0.528, 0.436